Tautomers, calculated (gas phase, 298.15 K, ±1.7 kJ/mol)

tautomer A: tautomer B; ΔH (A to B) (kJ/mol); ΔG (A to B) (kJ/mol); B at equilibrium (%)
CN(CC=O)C(=O)CCc1ccccc1: CN(C=CO)C(O)=CCc1ccccc1; 124.0; 124.3; <1
CN(CC=O)C(=O)CCc1ccccc1: CN(C=CO)C(=O)CCc1ccccc1; 18.2; 21.1; <1
CN(CC=O)C(=O)CCc1ccccc1: CN(CC=O)C(O)=CCc1ccccc1; 98.0; 99.4; <1
CN(CC=O)C(=O)CCl: CN(C=CO)C(O)=CCl; 119.9; 122.9; <1
CN(CC=O)C(=O)CCl: CN(CC=O)C(O)=CCl; 86.8; 88.1; <1
CN(CC=O)C(=O)CCl: CN(C=CO)C(=O)CCl; 17.5; 21.3; <1
CN(CC=O)C(=O)CF: CN(CC=O)C(O)=CF; 103.2; 103.7; <1
CN(CC=O)C(=O)CF: CN(C=CO)C(=O)CF; 35.4; 37.2; <1
CN(CC=O)C(=O)CF: CN(C=CO)C(O)=CF; 119.6; 122.1; <1
CN(CC=O)C(=O)CN: CN(C=CO)C(=O)CN; 20.0; 24.8; <1
CN(CC=O)C(=O)CN: CN(C=CO)C(O)=CN; 106.6; 110.7; <1
CN(CC=O)C(=O)CN: CN(CC=O)C(O)C=N; 87.6; 90.5; <1
CN(CC=O)C(=O)CN: CN(CC=O)C(O)=CN; 94.7; 100.5; <1
CN(CC=O)C(=O)CO: CN(C=CO)C(O)C=O; 103.3; 105.5; <1
CN(CC=O)C(=O)CO: CN(C=CO)C(=O)CO; 17.8; 20.0; <1
CN(CC=O)C(=O)CO: CN(CC=O)C(O)=CO; 98.3; 101.0; <1
CN(CC=O)C(=O)CO: CN(CC=O)C(O)C=O; 79.3; 80.1; <1
CN(CC=O)C(=O)CS: CN(C=CO)C(=O)CS; 20.3; 23.2; <1
CN(CC=O)C(=O)CS: CN(C=CO)C(O)=CS; 96.8; 98.7; <1
CN(CC=O)C(=O)CS: CN(C=CO)C(O)C=S; 155.4; 157.2; <1
CN(CC=O)C(=O)CS: CN(CC=O)C(O)C=S; 114.6; 116.0; <1